Conformers, computed (isolated molecules, atoms numbered as in the SMILES, hydrogens last, from a machine-learned potential, ±0.1 kcal/mol)

CN(C)[C@@H]1CCCC[C@H]1C(F)(F)F

| conformer | shape | energy above the lowest (kcal/mol) |
| --- | --- | --- |
| 1 | C1-N2-C4-C5 55°; C8-C9-C10-F11 -162°; N2 on C4 equatorial; C10 on C9 equatorial | 0.00 |
| 2 | C1-N2-C4-C5 -47°; C8-C9-C10-F11 -172° | 3.28 |
| 3 | C1-N2-C4-C5 71°; C8-C9-C10-F11 -173° | 4.35 |
| 4 | C1-N2-C4-C5 -167°; C8-C9-C10-F11 -173° | 4.46 |
| 5 | C1-N2-C4-C5 -80°; C8-C9-C10-F11 -60° | 5.15 |

N#Cc1ccc(/C(CS)=N/O)cc1

| conformer | shape | energy above the lowest (kcal/mol) |
| --- | --- | --- |
| 1 | C5-C6-C7-C8 157°; C6-C7-C8-S9 94°; C7-C8-S9-H18 61°; C7-N10-O11-H19 -179° | 0.00 |
| 2 | C5-C6-C7-C8 147°; C6-C7-C8-S9 -94°; C7-C8-S9-H18 -65°; C7-N10-O11-H19 177° | 0.86 |
| 3 | C5-C6-C7-C8 179°; C6-C7-C8-S9 -84°; C7-C8-S9-H18 58°; C7-N10-O11-H19 -180° | 1.14 |
| 4 | C5-C6-C7-C8 -19°; C6-C7-C8-S9 88°; C7-C8-S9-H18 179°; C7-N10-O11-H19 179° | 1.85 |

C#CC[C@@](O)(C#N)CF

| conformer | shape | energy above the lowest (kcal/mol) |
| --- | --- | --- |
| 1 | C2-C3-C4-O5 178°; C3-C4-O5-H13 -173°; C3-C4-C8-F9 172° | 0.00 |
| 2 | C2-C3-C4-O5 -56°; C3-C4-O5-H13 52°; C3-C4-C8-F9 -57° | 0.08 |
| 3 | C2-C3-C4-O5 66°; C3-C4-O5-H13 -171°; C3-C4-C8-F9 176° | 0.68 |
| 4 | C2-C3-C4-O5 -178°; C3-C4-O5-H13 -76°; C3-C4-C8-F9 65° | 0.81 |
| 5 | C2-C3-C4-O5 -63°; C3-C4-O5-H13 -174°; C3-C4-C8-F9 174° | 1.86 |